Computed deprotonation enthalpies (isolated molecules, 298.15 K, ±0.02 eV):

CCc1ccc(C(=O)O)cn1

ion formed: atom; deprotonation enthalpy (eV)
- CCc1ccc(C(=O)[O-])cn1: O; 14.600

CCc1ccc(C(=O)O)nc1

- CCc1ccc(C(=O)[O-])nc1: O; 15.006